Deprotonation enthalpies, calculated (gas phase, 298.15 K, machine-learned potential, ±2 kJ/mol)

CS(=O)(=O)C(N)(O)CF

| ion formed | atom | deprotonation enthalpy (kJ/mol) |
| --- | --- | --- |
| CS(=O)(=O)C([NH-])(O)CF | N | 1488.6 |
| [CH2-]S(=O)(=O)C(N)(O)CF | C | 1492.3 |

CC(=O)Nc1ccnc(CO)n1

| ion formed | atom | deprotonation enthalpy (kJ/mol) |
| --- | --- | --- |
| CC(=O)[N-]c1ccnc(CO)n1 | N | 1414.4 |
| [CH2-]C(=O)Nc1ccnc(CO)n1 | C | 1480.8 |
| CC(=O)Nc1ccnc(C[O-])n1 | O | 1559.9 |

CNCCO

| ion formed | atom | deprotonation enthalpy (kJ/mol) |
| --- | --- | --- |
| CNCC[O-] | O | 1562.5 |
| C[N-]CCO | N | 1595.8 |

COC(=O)CNC(=O)NCC(F)(F)F

| ion formed | atom | deprotonation enthalpy (kJ/mol) |
| --- | --- | --- |
| COC(=O)CNC(=O)[N-]CC(F)(F)F | N | 1454.1 |
| COC(=O)C[N-]C(=O)NCC(F)(F)F | N | 1461.8 |
| COC(=O)[CH-]NC(=O)NCC(F)(F)F | C | 1464.8 |